**Proton affinities (computed, gas phase, 298.15 K, ±0.03 eV)**

**CC(=O)C(C)(Oc1noc(F)n1)C(C#N)C(F)(F)F**

ion formed: atom | proton affinity (eV)
CC(=O)C(C)(Oc1noc(F)[nH+]1)C(C#N)C(F)(F)F: N | 8.496
CC(=O)C(C)(Oc1nc(F)o[nH+]1)C(C#N)C(F)(F)F: N | 8.445
CC(=O)C(C)(Oc1noc(F)n1)C(C#[NH+])C(F)(F)F: N | 8.150
CC(=[OH+])C(C)(Oc1noc(F)n1)C(C#N)C(F)(F)F: O | 7.960

**CC(=O)C(C)(n1cncn1)C1(CO)OCCC1O**

CC(=O)C(C)(n1c[nH+]cn1)C1(CO)OCCC1O: N | 9.801
CC(=O)C(C)(n1cnc[nH+]1)C1(CO)OCCC1O: N | 9.549
CC(=O)C(C)(n1cncn1)C1(C[OH2+])OCCC1O: O | 9.344